## Computed proton affinity by substituent (isolated molecules, 298.15 K, from a machine-learned potential, ±0.02 eV)

| substituent | molecule | product | proton affinity (eV) |
| --- | --- | --- | --- |
| carboxy | CC(=O)OCPC(=O)O | CC(=O)OC[PH2+]C(=O)O | 8.813 |
| H | CC(=O)OCP | CC(=O)OC[PH3+] | 8.931 |
| bromo | CC(=O)OCPBr | CC(=O)OC[PH2+]Br | 8.955 |
| propynyl | CC#CPCOC(C)=O | CC#C[PH2+]COC(C)=O | 9.376 |
| 4-fluorophenyl | CC(=O)OCPc1ccc(F)cc1 | CC(=O)OC[PH2+]c1ccc(F)cc1 | 9.390 |
| phenoxy | CC(=O)OCPOc1ccccc1 | CC(=O)OC[PH2+]Oc1ccccc1 | 9.624 |

| substituent | molecule | product | proton affinity (eV) |
| --- | --- | --- | --- |
| nitro | O=[N+]([O-])c1cncc([N+](=O)[O-])c1 | O=[N+]([O-])c1c[nH+]cc([N+](=O)[O-])c1 | 8.502 |
| trifluoromethyl | O=[N+]([O-])c1cncc(C(F)(F)F)c1 | O=[N+]([O-])c1c[nH+]cc(C(F)(F)F)c1 | 8.697 |
| methylsulfonyl | CS(=O)(=O)c1cncc([N+](=O)[O-])c1 | CS(=O)(=O)c1c[nH+]cc([N+](=O)[O-])c1 | 8.768 |
| fluoro | O=[N+]([O-])c1cncc(F)c1 | O=[N+]([O-])c1c[nH+]cc(F)c1 | 8.776 |
| bromo | O=[N+]([O-])c1cncc(Br)c1 | O=[N+]([O-])c1c[nH+]cc(Br)c1 | 8.873 |
| methyl | Cc1cncc([N+](=O)[O-])c1 | Cc1c[nH+]cc([N+](=O)[O-])c1 | 9.199 |
| amino | Nc1cncc([N+](=O)[O-])c1 | Nc1c[nH+]cc([N+](=O)[O-])c1 | 9.332 |
| benzyl | O=[N+]([O-])c1cncc(Cc2ccccc2)c1 | O=[N+]([O-])c1c[nH+]cc(Cc2ccccc2)c1 | 9.349 |

| substituent | molecule | product | proton affinity (eV) |
| --- | --- | --- | --- |
| cyano | N#CCC(O)(C#N)CF | N#CCC(O)(C#[NH+])CF | 7.816 |
| bromo | N#CC(O)(CF)CBr | [NH+]#CC(O)(CF)CBr | 8.021 |
| H | CC(O)(C#N)CF | CC(O)(C#[NH+])CF | 8.063 |
| 4-(trifluoromethyl)phenyl | N#CC(O)(CF)Cc1ccc(C(F)(F)F)cc1 | [NH+]#CC(O)(CF)Cc1ccc(C(F)(F)F)cc1 | 8.071 |
| formyl | N#CC(O)(CF)CC=O | [NH+]#CC(O)(CF)CC=O | 8.080 |
| trimethylsilyl | C[Si](C)(C)CC(O)(C#N)CF | C[Si](C)(C)CC(O)(C#[NH+])CF | 8.247 |